Computed electron affinities of radicals (gas phase, 298.15 K, from a machine-learned potential, ±0.02 eV)

| radical | anion | electron affinity (eV) |
| --- | --- | --- |
| [CH2]C(=O)OC(C)C(C)=O | [CH2-]C(=O)OC(C)C(C)=O | 2.150 |
| [CH2]C(=O)C(C)OC(C)=O | [CH2-]C(=O)C(C)OC(C)=O | 2.123 |